Geometry (calculated, isolated molecules, Å, at the energy minimum)

35
C10H21BrOSSi
H -1.9391 -0.7445 -2.8278
C -0.7709 0.5532 0.5522
H 2.4342 5.0354 2.0358
H 0.2843 -1.1915 0.9212
H -1.5828 0.3021 1.2298
H -0.4702 -1.6729 -3.1324
H 0.7970 0.1780 -1.7504
C -2.8812 -1.9614 0.0752
H -0.9881 -4.4365 -1.0130
H -0.3075 -3.8832 0.5168
C 1.4189 1.8226 0.4206
H -3.3952 -1.0100 -0.0688
C 0.1879 1.4994 1.2719
H -2.0265 -2.4935 -3.0609
C 2.1082 0.5574 -0.0823
H 2.5136 0.0060 0.7696
H -0.3485 2.4248 1.5032
C -1.4347 -1.6875 -2.6224
C 1.1276 -0.3329 -0.8420
O 0.5426 0.8275 2.4659
Si -1.2253 -1.9794 -0.7896
C -0.4055 -3.6428 -0.5429
H 1.3228 1.2814 2.8109
H 2.9482 0.8384 -0.7184
H 0.8414 4.2691 2.0716
H 1.1069 2.4343 -0.4284
H 0.5929 -3.6637 -0.9835
H 1.6391 -1.2435 -1.1612
C -0.0894 -0.6936 0.0146
Br -1.6620 1.5851 -0.8698
S 2.6279 2.7810 1.3758
H -3.5261 -2.7503 -0.3154
C 1.7664 4.3590 1.5080
H -2.7686 -2.1288 1.1480
H 1.5617 4.7611 0.5181

Structure: CS[C@H]1CC[C@H]([Si](C)(C)C)[C@H](Br)[C@H]1O

35
C10H21BrOSSi
C -1.3190 0.8961 1.4254
Br 1.2432 -2.1139 1.1902
H 1.0047 3.4997 2.3599
C -0.9859 -2.8897 -1.6537
C 0.0983 3.4318 2.9571
C 1.1810 0.7363 1.5229
C 1.6427 -1.6195 -2.6167
H 2.1474 0.9980 3.1602
C -0.0300 -0.1432 -0.5010
C -0.1118 0.6928 2.3336
O 2.3351 0.5857 2.3072
C 1.1774 -0.3084 0.4145
C -1.3344 -0.1433 0.3045
H -0.7718 3.6610 2.3476
H 0.1595 4.1566 3.7654
H 2.1145 -0.2429 -0.1338
H 2.2236 -2.1687 -1.8748
H -1.1148 -3.4527 -2.5803
H 1.2125 1.6988 0.9884
H -2.2314 0.8383 2.0196
H -1.1436 -0.9712 -4.2330
H -1.2802 1.8967 0.9858
H -0.4399 -3.5124 -0.9472
Si -0.0931 -1.2902 -2.0121
H 0.0882 0.8621 -0.9362
H -1.9797 -2.7033 -1.2433
C -1.0533 -0.3681 -3.3280
S -0.0554 1.8206 3.7528
H 1.6178 -2.2168 -3.5297
H -0.5639 0.5684 -3.6002
H -2.1811 0.0483 -0.3582
H -2.0640 -0.1314 -2.9905
H -1.4887 -1.1353 0.7359
H 2.1706 -0.6919 -2.8450
H -0.1743 -0.2880 2.8129

Structure: CS[C@H]1CC[C@H]([Si](C)(C)C)[C@H](Br)[C@@H]1O